Computed oxime formation with NO by substituent (gas phase, 298.15 K, from a machine-learned potential, ±1.7 kJ/mol)

substituent: molecule | product | reaction enthalpy (kJ/mol)
- 4-methylphenyl: Cc1ccc(CC(=O)C[SiH3])cc1 | Cc1ccc(CC(C[SiH3])=NO)cc1 + O | -48
- phenyl: O=C(C[SiH3])Cc1ccccc1 | ON=C(C[SiH3])Cc1ccccc1 + O | -48
- methoxymethyl: COCCC(=O)C[SiH3] | COCCC(C[SiH3])=NO + O | -48
- H: CC(=O)C[SiH3] | CC(C[SiH3])=NO + O | -46
- 4-methoxyphenyl: COc1ccc(CC(=O)C[SiH3])cc1 | COc1ccc(CC(C[SiH3])=NO)cc1 + O | -46